# Geometry (calculated, isolated molecules, Å, at the energy minimum)

## CCC/C=N\O, C4H9NO

Rotational constants (GHz): 7.774, 1.884, 1.669

15
CCC/C=N\O
H -0.86 -0.66 -0.82
H -0.17 1.08 0.81
H 1.99 -0.09 -1.70
C 0.97 0.18 -1.50
C 0.22 0.07 0.89
N 0.57 1.19 -2.16
H -0.22 -1.74 2.01
H -0.93 2.26 -2.42
H -1.64 -0.77 1.62
H 1.25 0.14 1.22
H 0.57 -1.61 -0.42
C 0.17 -0.59 -0.49
C -0.60 -0.72 1.91
O -0.77 1.51 -1.84
H -0.55 -0.26 2.90

## O=C(O)[C@@H](NCO)c1ccco1, C7H9NO4

Rotational constants (GHz): 1.003, 0.888, 0.593

21
O=C(O)[C@@H](NCO)c1ccco1
H -0.17 3.79 -1.02
H 0.28 -2.88 -2.01
C 0.59 -0.69 0.33
H -1.11 -1.73 0.73
H 2.27 -0.40 3.03
H -1.23 -0.58 -1.60
H 1.54 1.66 -1.31
H 1.49 -0.86 -0.25
C -0.96 -1.60 -1.31
O 0.21 -1.32 2.63
O -0.99 1.13 0.69
O 2.14 -0.32 2.08
C -1.21 2.41 0.30
C 0.16 0.72 0.07
H -1.86 -2.22 -1.33
C 0.93 -0.83 1.80
C -0.24 2.83 -0.55
C 0.65 1.72 -0.70
O -0.02 -2.01 -2.28
H -2.08 2.88 0.70
N -0.40 -1.70 0.01

## O=C[C@@H](/C=C/CO)Oc1ccccc1, C11H12O3

Rotational constants (GHz): 1.461, 0.324, 0.274

26
O=C[C@@H](/C=C/CO)Oc1ccccc1
H -2.81 1.20 -0.37
H -4.12 1.11 -2.40
C -0.75 0.70 0.18
H 3.13 1.07 3.06
H -3.99 -1.64 -1.86
C 1.30 -0.40 0.63
H -0.96 0.78 1.25
O -4.46 0.31 -2.01
C 1.65 0.52 1.62
C 3.34 -1.61 1.01
H 3.99 -2.44 0.77
C -2.23 -0.51 -1.43
O 0.14 -0.35 -0.10
C 2.15 -1.47 0.33
H 1.85 -2.17 -0.44
C -0.18 2.02 -0.31
H 1.01 1.35 1.87
H 4.64 -0.82 2.53
C 2.86 0.35 2.29
C 3.71 -0.70 2.00
H -3.28 -0.85 -3.25
H -1.45 -1.24 -1.61
H 0.54 1.93 -1.14
C -3.51 -0.72 -2.19
C -2.03 0.48 -0.57
O -0.51 3.09 0.14

## O=C[C@@H](/C=C\CO)Oc1ccccc1, C11H12O3

Rotational constants (GHz): 1.367, 0.391, 0.335

26
O=C[C@@H](/C=C\CO)Oc1ccccc1
C -3.18 1.26 0.41
H -0.76 0.32 -1.95
H -0.36 -0.99 0.88
H -1.98 2.64 1.06
C 3.09 -2.36 -0.22
C 2.73 -1.07 -0.55
H -3.71 0.43 0.87
C -1.12 0.73 -1.02
C -0.01 1.28 -0.15
O 1.24 0.73 -0.52
H 1.06 3.07 -0.90
H -0.22 1.12 0.91
C 1.49 -0.57 -0.15
O -2.39 1.84 1.42
H 4.05 -2.74 -0.53
H 0.30 -3.28 1.47
C 0.99 -2.66 0.90
C 0.61 -1.36 0.57
H 3.39 -0.43 -1.11
C 0.15 2.77 -0.37
H -3.07 0.33 -1.56
C 2.22 -3.17 0.51
O -0.66 3.59 0.01
H -3.95 1.96 0.05
C -2.43 0.75 -0.79
H 2.50 -4.18 0.77